A relaxed molecule: calculated positions (Å); atoms in no particular order

O1: at (0.995, 2.269, 0.122)
C2: at (-0.394, -2.216, 0.857)
H3: at (-2.753, -0.355, 1.878)
C4: at (2.806, 2.774, -1.383)
H5: at (-1.032, -2.943, 1.340)
H6: at (-2.714, -0.824, -1.132)
C7: at (-0.128, -0.323, -0.597)
H8: at (2.874, -1.296, 0.641)
C9: at (-2.451, -1.120, -0.116)
H10: at (-4.086, -0.029, 0.764)
H11: at (-2.934, -2.076, 0.094)
H12: at (2.651, 3.806, -1.090)
C13: at (0.979, -2.251, 1.068)
H14: at (3.827, 2.467, -1.171)
C15: at (-3.002, -0.070, 0.851)
C16: at (1.233, -0.346, -0.344)
O17: at (-2.543, 1.236, 0.564)
C18: at (-0.963, -1.249, 0.025)
O19: at (2.071, 0.589, -0.945)
C20: at (1.807, -1.302, 0.475)
H21: at (-1.598, 1.282, 0.739)
H22: at (1.408, -3.010, 1.706)
H23: at (2.641, 2.658, -2.452)
H24: at (-0.542, 0.431, -1.251)
C25: at (1.847, 1.899, -0.638)

Bonds of each atom but hydrogen, with their lengths:
O1: C25 1.200
C2: H5 1.081, C13 1.390, C18 1.397
C4: H12 1.084, H14 1.087, H23 1.088, C25 1.497
C7: C16 1.385, C18 1.393, H24 1.081
C9: H6 1.090, H11 1.091, C15 1.530, C18 1.500
C13: C2 1.390, C20 1.392, H22 1.080
C15: H3 1.095, C9 1.530, H10 1.088, O17 1.414
C16: C7 1.385, O19 1.392, C20 1.384
O17: C15 1.414, H21 0.962
C18: C2 1.397, C7 1.393, C9 1.500
O19: C16 1.392, C25 1.364
C20: H8 1.080, C13 1.392, C16 1.384
C25: O1 1.200, C4 1.497, O19 1.364

Double bond: O1=C25
Aromatic bonds: C2:C13, C2:C18, C7:C16, C7:C18, C13:C20, C16:C20

SMILES: CC(=O)Oc1cccc(CCO)c1

Atoms in the order of the SMILES: C4, C25, O1, O19, C16, C20, C13, C2, C18, C9, C15, O17, C7